Bond lengths and angles (calculated, gas phase, atoms numbered as in the SMILES, hydrogens last)

O=C(CC1CCC1)/N=C/Cc1ccccc1:

| bond | length (Å) |
| --- | --- |
| O1=C2 | 1.208 |
| C2-C3 | 1.509 |
| C3-C4 | 1.518 |
| C4-C5 | 1.547 |
| C5-C6 | 1.545 |
| C6-C7 | 1.544 |
| C2-N8 | 1.415 |
| N8=C9 | 1.270 |
| C9-C10 | 1.497 |
| C10-C11 | 1.511 |
| C11:C12 | 1.395 |
| C12:C13 | 1.389 |
| C13:C14 | 1.392 |
| C14:C15 | 1.390 |
| C15:C16 | 1.392 |
| C7-C4 | 1.545 |
| C16:C11 | 1.393 |

| angle | value (degrees) |
| --- | --- |
| O1-C2-C3 | 124.1 |
| O1-C2-N8 | 122.5 |
| C3-C2-N8 | 113.4 |
| C2-C3-C4 | 113.0 |
| C3-C4-C5 | 119.0 |
| C3-C4-C7 | 118.5 |
| C5-C4-C7 | 88.2 |
| C4-C5-C6 | 88.1 |
| C5-C6-C7 | 88.3 |
| C6-C7-C4 | 88.2 |
| C2-N8-C9 | 116.5 |
| N8-C9-C10 | 121.8 |
| C9-C10-C11 | 108.0 |
| C10-C11-C12 | 119.7 |

O=C(CC1CCC1)/N=C\[N+](=O)[O-]:

| bond | length (Å) |
| --- | --- |
| O1=C2 | 1.200 |
| C2-C3 | 1.504 |
| C3-C4 | 1.511 |
| C4-C5 | 1.544 |
| C5-C6 | 1.544 |
| C6-C7 | 1.545 |
| C2-N8 | 1.429 |
| N8=C9 | 1.243 |
| C9-N10 | 1.500 |
| N10=O11 | 1.220 |
| N10-O12 | 1.218 |
| C7-C4 | 1.544 |

| angle | value (degrees) |
| --- | --- |
| O1-C2-C3 | 126.1 |
| O1-C2-N8 | 119.6 |
| C3-C2-N8 | 113.8 |
| C2-C3-C4 | 112.0 |
| C3-C4-C5 | 118.9 |
| C3-C4-C7 | 118.3 |
| C5-C4-C7 | 88.2 |
| C4-C5-C6 | 88.0 |
| C5-C6-C7 | 88.1 |
| C6-C7-C4 | 88.0 |
| C2-N8-C9 | 125.4 |
| N8-C9-N10 | 123.6 |
| C9-N10-O11 | 115.2 |
| C9-N10-O12 | 117.9 |

O=C(CC1CCC1)/N=C/c1ccc(Cl)cc1:

| bond | length (Å) |
| --- | --- |
| O1=C2 | 1.209 |
| C2-C3 | 1.505 |
| C3-C4 | 1.509 |
| C4-C5 | 1.544 |
| C5-C6 | 1.544 |
| C6-C7 | 1.545 |
| C2-N8 | 1.420 |
| N8=C9 | 1.277 |
| C9-C10 | 1.463 |
| C10:C11 | 1.394 |
| C11:C12 | 1.389 |
| C12:C13 | 1.388 |
| C13-Cl14 | 1.728 |
| C13:C15 | 1.393 |
| C15:C16 | 1.384 |
| C7-C4 | 1.545 |
| C16:C10 | 1.398 |

| angle | value (degrees) |
| --- | --- |
| O1-C2-C3 | 124.1 |
| O1-C2-N8 | 122.6 |
| C3-C2-N8 | 113.2 |
| C2-C3-C4 | 113.3 |
| C3-C4-C5 | 118.8 |
| C3-C4-C7 | 118.3 |
| C5-C4-C7 | 88.2 |
| C4-C5-C6 | 88.2 |
| C5-C6-C7 | 88.1 |
| C6-C7-C4 | 88.2 |
| C2-N8-C9 | 115.5 |
| N8-C9-C10 | 122.5 |
| C9-C10-C11 | 119.2 |
| C9-C10-C16 | 121.3 |